**Tautomeric equilibria, computed (gas phase, 298.15 K, from a machine-learned potential, ±0.02 eV)**

{"tautomer_a": "CN(CS(C)(=O)=O)C(O)=CC(=O)O", "tautomer_b": "CN(CS(C)(=O)=O)C(=O)CC(=O)O", "delta_h_a_to_b_ev": -0.194, "delta_g_a_to_b_ev": -0.235}
{"tautomer_a": "CN(CS(C)(=O)=O)C(=O)C=C(O)O", "tautomer_b": "CN(CS(C)(=O)=O)C(=O)CC(=O)O", "delta_h_a_to_b_ev": -0.264, "delta_g_a_to_b_ev": -0.294}